Relaxed molecules, calculated positions (Å). Atoms in the order of the SMILES, hydrogens last

atom x y z
O1 0.797 0.954 2.476
C2 0.049 1.750 1.970
C3 -1.318 1.356 1.450
C4 -1.908 2.349 0.465
O5 -1.803 3.548 0.486
N6 -2.624 1.613 -0.460
C7 -2.508 0.236 -0.313
O8 -3.103 -0.582 -0.959
C9 -1.460 -0.020 0.772
C10 -0.199 -0.538 0.119
C11 0.318 -1.774 0.494
C12 1.477 -2.265 -0.091
C13 2.101 -1.500 -1.062
N14 3.328 -2.012 -1.687
O15 3.752 -3.090 -1.300
O16 3.847 -1.327 -2.555
C17 1.609 -0.269 -1.465
C18 0.452 0.205 -0.867
H19 0.295 2.820 1.888
H20 -1.978 1.401 2.324
H21 -3.190 2.037 -1.178
H22 -1.844 -0.776 1.453
H23 -0.180 -2.354 1.258
H24 1.898 -3.217 0.192
H25 2.127 0.290 -2.228
H26 0.062 1.167 -1.180

Bonds of each atom but hydrogen, with their lengths:
O1: C2 1.204
C2: O1 1.204, C3 1.515, H19 1.101
C3: C2 1.515, C4 1.518, C9 1.541, H20 1.096
C4: C3 1.518, O5 1.204, N6 1.382
O5: C4 1.204
N6: C4 1.382, C7 1.390, H21 1.008
C7: N6 1.390, O8 1.200, C9 1.530
O8: C7 1.200
C9: C3 1.541, C7 1.530, C10 1.512, H22 1.088
C10: C9 1.512, C11 1.391, C18 1.396
C11: C10 1.391, C12 1.388, H23 1.081
C12: C11 1.388, C13 1.385, H24 1.079
C13: C12 1.385, N14 1.469, C17 1.386
N14: C13 1.469, O15 1.221, O16 1.221
O15: N14 1.221
O16: N14 1.221
C17: C13 1.386, C18 1.386, H25 1.078
C18: C10 1.396, C17 1.386, H26 1.084

Double bonds: O1=C2, C4=O5, C7=O8, N14=O15
Aromatic bonds: C10:C11, C10:C18, C11:C12, C12:C13, C13:C17, C17:C18

SMILES: O=C[C@H]1C(=O)NC(=O)[C@H]1c1ccc([N+](=O)[O-])cc1


atom x y z
C1 2.257 1.034 -1.599
C2 1.587 1.507 -0.549
C3 1.096 0.651 0.580
C4 -0.415 0.542 0.567
C5 -1.143 1.060 1.531
O6 -1.796 1.521 2.378
C7 -1.091 -0.192 -0.559
O8 -0.797 -1.575 -0.565
C9 -1.421 -2.264 0.497
H10 2.504 -0.017 -1.675
H11 2.576 1.683 -2.402
H12 1.336 2.561 -0.498
H13 1.516 -0.352 0.490
H14 1.428 1.061 1.535
H15 -0.713 0.185 -1.509
H16 -2.174 -0.035 -0.526
H17 -2.508 -2.134 0.460
H18 -1.182 -3.316 0.377
H19 -1.059 -1.919 1.468

Bonds of each atom but hydrogen, with their lengths:
C1: C2 1.332, H10 1.082, H11 1.081
C2: C1 1.332, C3 1.499, H12 1.085
C3: C2 1.499, C4 1.515, H13 1.091, H14 1.091
C4: C3 1.515, C5 1.314, C7 1.505
C5: C4 1.314, O6 1.165
O6: C5 1.165
C7: C4 1.505, O8 1.414, H15 1.090, H16 1.095
O8: C7 1.414, C9 1.411
C9: O8 1.411, H17 1.095, H18 1.085, H19 1.092

Double bonds: C1=C2, C4=C5, C5=O6

SMILES: C=CCC(=C=O)COC


atom x y z
C1 1.063 3.230 -1.854
S2 0.308 2.378 -0.465
O3 1.213 2.601 0.694
C4 0.610 0.717 -1.065
C5 -0.489 -0.050 -1.742
C6 -0.244 -0.383 -0.514
C7 -0.454 -1.185 0.716
C8 -1.559 -2.208 0.477
C9 0.863 -1.884 1.064
C10 -0.837 -0.228 1.849
H11 0.503 3.009 -2.761
H12 2.097 2.897 -1.940
H13 1.031 4.295 -1.639
H14 1.664 0.556 -1.291
H15 -1.020 -0.181 -2.665
H16 -1.292 -2.890 -0.331
H17 -2.493 -1.713 0.214
H18 -1.726 -2.795 1.380
H19 1.658 -1.153 1.215
H20 1.164 -2.569 0.271
H21 0.741 -2.454 1.985
H22 -0.068 0.530 1.995
H23 -0.953 -0.791 2.776
H24 -1.780 0.274 1.632

Bonds of each atom but hydrogen, with their lengths:
C1: S2 1.796, H11 1.089, H12 1.090, H13 1.087
S2: C1 1.796, O3 1.487, C4 1.792
O3: S2 1.487
C4: S2 1.792, C5 1.501, C6 1.498, H14 1.090
C5: C4 1.501, C6 1.296, H15 1.073
C6: C4 1.498, C5 1.296, C7 1.483
C7: C6 1.483, C8 1.525, C9 1.531, C10 1.532
C8: C7 1.525, H16 1.091, H17 1.089, H18 1.090
C9: C7 1.531, H19 1.090, H20 1.090, H21 1.090
C10: C7 1.532, H22 1.090, H23 1.091, H24 1.090

Double bonds: S2=O3, C5=C6

SMILES: C[S@](=O)[C@@H]1C=C1C(C)(C)C


atom x y z
C1 0.649 -3.271 -2.127
C2 1.092 -1.865 -1.770
C3 -0.005 -1.050 -1.143
O4 -1.117 -1.472 -0.914
C5 0.331 0.422 -0.866
O6 0.974 1.013 -1.711
C7 -0.158 1.077 0.372
C8 0.030 2.457 0.496
C9 -0.377 3.115 1.645
C10 -0.966 2.398 2.684
C11 -1.147 1.025 2.570
C12 -0.749 0.361 1.415
H13 1.482 -3.838 -2.536
H14 -0.150 -3.248 -2.865
H15 0.269 -3.794 -1.252
H16 1.456 -1.309 -2.634
H17 1.927 -1.872 -1.061
H18 0.495 2.991 -0.321
H19 -0.236 4.182 1.735
H20 -1.282 2.910 3.583
H21 -1.603 0.469 3.376
H22 -0.909 -0.702 1.323

Bonds of each atom but hydrogen, with their lengths:
C1: C2 1.517, H13 1.088, H14 1.088, H15 1.088
C2: C1 1.517, C3 1.504, H16 1.090, H17 1.095
C3: C2 1.504, O4 1.211, C5 1.535
O4: C3 1.211
C5: C3 1.535, O6 1.215, C7 1.484
O6: C5 1.215
C7: C5 1.484, C8 1.398, C12 1.396
C8: C7 1.398, C9 1.385, H18 1.081
C9: C8 1.385, C10 1.393, H19 1.080
C10: C9 1.393, C11 1.390, H20 1.082
C11: C10 1.390, C12 1.390, H21 1.080
C12: C7 1.396, C11 1.390, H22 1.079

Double bonds: C3=O4, C5=O6
Aromatic bonds: C7:C8, C7:C12, C8:C9, C9:C10, C10:C11, C11:C12

SMILES: CCC(=O)C(=O)c1ccccc1